Geometry and vibrations, computed (gas phase, Å, at the energy minimum)

COC(=O)n1cnc2ccc(N(C)C)cc21, C11H13N3O2:

Harmonic vibrations (cm^-1): 46, 61, 78, 103, 109, 143, 165, 168, 191, 226, 249, 268, 294, 353, 360, 382, 424, 449, 501, 518, 592, 624, 638, 645, 752, 764, 784, 808, 818, 840, 854, 865, 918, 956, 981, 990, 1086, 1091, 1135, 1148, 1156, 1178, 1190, 1211, 1224, 1239, 1267, 1278, 1324, 1334, 1366, 1380, 1422, 1449, 1483, 1485, 1493, 1497, 1498, 1502, 1511, 1519, 1534, 1546, 1558, 1630, 1673, 1806, 2983, 2988, 3071, 3087, 3088, 3134, 3144, 3156, 3187, 3204, 3230, 3266, 3279
Zero-point energy: 147.2 kcal/mol
Entropy at 298.15 K (vibrations below 60 cm^-1 counted as 60): 508.6 J/(mol K)
Rotational constants (GHz): 0.997, 0.335, 0.252

29
COC(=O)n1cnc2ccc(N(C)C)cc21
C -2.147 -1.927 4.161
O -0.866 -1.681 3.565
C -0.933 -1.125 2.352
O -1.947 -0.839 1.772
N 0.338 -0.919 1.845
C 1.557 -1.226 2.458
N 2.583 -0.928 1.732
C 2.053 -0.392 0.556
C 2.701 0.098 -0.573
C 1.932 0.578 -1.618
C 0.515 0.580 -1.576
N -0.218 1.024 -2.670
C 0.450 1.863 -3.643
C -1.624 1.299 -2.462
C -0.140 0.107 -0.429
C 0.658 -0.374 0.599
H -2.692 -0.995 4.276
H -1.933 -2.369 5.126
H -2.723 -2.609 3.543
H 1.577 -1.664 3.439
H 3.779 0.104 -0.630
H 2.439 0.957 -2.491
H 1.250 1.317 -4.140
H 0.875 2.771 -3.199
H -0.269 2.151 -4.403
H -2.055 1.640 -3.398
H -1.797 2.063 -1.695
H -2.152 0.394 -2.166
H -1.210 0.103 -0.330

NN[C@]1(C(=O)O[C@@]2([N+](=O)[O-])CCNc3cnccc32)CCNC1, C13H18N6O4:

Harmonic vibrations (cm^-1): 26, 38, 40, 62, 68, 85, 120, 121, 165, 174, 184, 203, 210, 230, 256, 294, 312, 318, 337, 362, 380, 385, 415, 430, 439, 466, 483, 516, 544, 556, 564, 615, 637, 653, 703, 715, 719, 757, 775, 791, 827, 836, 849, 854, 863, 867, 882, 918, 922, 954, 958, 963, 967, 979, 993, 1044, 1065, 1076, 1083, 1111, 1119, 1122, 1134, 1151, 1164, 1174, 1195, 1208, 1243, 1253, 1266, 1273, 1290, 1302, 1317, 1324, 1337, 1340, 1343, 1362, 1376, 1380, 1391, 1396, 1436, 1475, 1476, 1485, 1489, 1504, 1511, 1512, 1526, 1534, 1625, 1628, 1645, 1663, 1796, 3042, 3055, 3063, 3066, 3079, 3111, 3112, 3126, 3144, 3147, 3162, 3191, 3210, 3468, 3479, 3505, 3590, 3599
Zero-point energy: 208.8 kcal/mol
Entropy at 298.15 K (vibrations below 60 cm^-1 counted as 60): 607.7 J/(mol K)
Rotational constants (GHz): 0.435, 0.205, 0.175

41
NN[C@]1(C(=O)O[C@@]2([N+](=O)[O-])CCNc3cnccc32)CCNC1
N 0.479 3.645 1.965
N 0.349 2.517 2.837
C 0.582 1.296 2.089
C -0.450 1.135 0.992
O -1.476 1.753 0.889
O -0.087 0.147 0.126
C -0.988 -0.207 -0.899
N -2.306 -0.644 -0.208
O -2.212 -1.149 0.895
O -3.332 -0.507 -0.846
C -1.251 0.925 -1.886
C -1.701 0.422 -3.245
N -0.699 -0.490 -3.774
C -0.305 -1.520 -2.942
C 0.283 -2.683 -3.472
N 0.730 -3.691 -2.743
C 0.618 -3.595 -1.409
C 0.061 -2.497 -0.783
C -0.416 -1.437 -1.554
C 0.513 0.072 3.033
C 1.972 -0.403 3.119
N 2.586 -0.060 1.840
C 2.036 1.255 1.535
H 0.758 4.434 2.530
H -0.412 3.859 1.530
H -0.590 2.483 3.221
H -0.300 1.448 -1.997
H -1.980 1.613 -1.471
H -2.679 -0.056 -3.157
H -1.789 1.268 -3.923
H -0.852 -0.776 -4.727
H 0.387 -2.775 -4.548
H 0.991 -4.432 -0.835
H -0.014 -2.457 0.295
H 0.095 0.363 3.996
H -0.118 -0.708 2.608
H 2.064 -1.467 3.325
H 2.493 0.144 3.906
H 2.264 -0.715 1.137
H 2.591 2.018 2.079
H 2.104 1.472 0.473